Conformers (computed, gas phase, atoms numbered as in the SMILES, hydrogens last, machine-learned potential, ±0.1 kcal/mol)

CCOC(=O)OCCCO

conformer: shape | relative energy (kcal/mol)
- 1: C1-C2-O3-C4 -81°; C2-O3-C4-O5 -2°; O3-C4-O6-C7 -178°; C4-O6-C7-C8 -178°; O6-C7-C8-C9 -58° | 0.00
- 2: C1-C2-O3-C4 180°; C2-O3-C4-O5 0°; O3-C4-O6-C7 -179°; C4-O6-C7-C8 -179°; O6-C7-C8-C9 -65° | 0.43
- 3: C1-C2-O3-C4 81°; C2-O3-C4-O5 -178°; O3-C4-O6-C7 179°; C4-O6-C7-C8 95°; O6-C7-C8-C9 -65°; hydrogen bond O10-H···O5 1.97 Å | 0.54
- 4: C1-C2-O3-C4 81°; C2-O3-C4-O5 2°; O3-C4-O6-C7 176°; C4-O6-C7-C8 -79°; O6-C7-C8-C9 -47° | 0.63
- 5: C1-C2-O3-C4 82°; C2-O3-C4-O5 2°; O3-C4-O6-C7 -179°; C4-O6-C7-C8 81°; O6-C7-C8-C9 -180° | 0.84

CCOC(=O)OCCCl

- 1: C1-C2-O3-C4 180°; C2-O3-C4-O5 0°; O3-C4-O6-C7 179°; C4-O6-C7-C8 81°; O6-C7-C8-Cl9 174° | 0.00
- 2: C1-C2-O3-C4 83°; C2-O3-C4-O5 2°; O3-C4-O6-C7 -179°; C4-O6-C7-C8 81°; O6-C7-C8-Cl9 175° | 0.03
- 3: C1-C2-O3-C4 82°; C2-O3-C4-O5 2°; O3-C4-O6-C7 -178°; C4-O6-C7-C8 -81°; O6-C7-C8-Cl9 -175° | 0.04
- 4: C1-C2-O3-C4 -180°; C2-O3-C4-O5 0°; O3-C4-O6-C7 180°; C4-O6-C7-C8 -78°; O6-C7-C8-Cl9 -64° | 0.25
- 5: C1-C2-O3-C4 -82°; C2-O3-C4-O5 -2°; O3-C4-O6-C7 179°; C4-O6-C7-C8 77°; O6-C7-C8-Cl9 63° | 0.27

CCOC(=O)OCCc1ccccc1

- 1: C1-C2-O3-C4 82°; C2-O3-C4-O5 2°; O3-C4-O6-C7 179°; C4-O6-C7-C8 -81°; O6-C7-C8-C9 -178° | 0.00
- 2: C1-C2-O3-C4 83°; C2-O3-C4-O5 2°; O3-C4-O6-C7 -178°; C4-O6-C7-C8 82°; O6-C7-C8-C9 179° | 0.01
- 3: C1-C2-O3-C4 180°; C2-O3-C4-O5 0°; O3-C4-O6-C7 180°; C4-O6-C7-C8 180°; O6-C7-C8-C9 -180° | 0.52
- 4: C1-C2-O3-C4 82°; C2-O3-C4-O5 2°; O3-C4-O6-C7 -179°; C4-O6-C7-C8 -180°; O6-C7-C8-C9 -179° | 0.55
- 5: C1-C2-O3-C4 -82°; C2-O3-C4-O5 -3°; O3-C4-O6-C7 -180°; C4-O6-C7-C8 173°; O6-C7-C8-C9 -67° | 0.58